## Tautomeric equilibria, calculated (isolated molecules, 298.15 K, ±1.9 to 4 kJ/mol)

| tautomer A | tautomer B | ΔH (A to B) (kJ/mol) | ΔG (A to B) (kJ/mol) |
| --- | --- | --- | --- |
| CC(=O)NCC(=O)OCc1cccs1 | C=C(O)NCC(=O)OCc1cccs1 | 104.1 | 108.1 |
| CC(=O)NCC(=O)OCc1cccs1 | CC(=O)NC=C(O)OCc1cccs1 | 85.7 | 91.8 |
| CC(=O)NCC(=O)OCc1cccs1 | CC(O)=NCC(=O)OCc1cccs1 | 56.0 | 62.6 |
| CC(=O)NCC(=O)OCc1cccs1 | C=C(O)NC=C(O)OCc1cccs1 | 215.9 | 218.2 |
| O=C(CCO)c1cccc(-c2ccccc2)c1 | OCC=C(O)c1cccc(-c2ccccc2)c1 | 43.6 | 44.2 |
| CS(=O)(=O)C(=S)CCC#N | CS(=O)(=O)C(S)=CCC#N | -8.5 | -9.9 |
| O=C(Nc1ccns1)C1CC(CSc2ccccc2)OCC1Cl | OC(N=C1CC=NS1)=C1CC(CSc2ccccc2)OCC1Cl | 151.1 | 145.5 |
| O=C(Nc1ccns1)C1CC(CSc2ccccc2)OCC1Cl | OC(N=c1cc[nH]s1)=C1CC(CSc2ccccc2)OCC1Cl | 151.9 | 146.9 |
| O=C(Nc1ccns1)C1CC(CSc2ccccc2)OCC1Cl | OC(Nc1ccns1)=C1CC(CSc2ccccc2)OCC1Cl | 103.6 | 100.9 |
| O=C(Nc1ccns1)C1CC(CSc2ccccc2)OCC1Cl | OC(=Nc1ccns1)C1CC(CSc2ccccc2)OCC1Cl | 50.4 | 47.1 |
| O=C(O)C(C(=O)O)C(F)(F)F | O=C(O)C(=C(O)O)C(F)(F)F | 13.6 | 17.9 |
| COC(=O)CC(C)C=[N+]=[N-] | COC(O)=CC(C)C=[N+]=[N-] | 105.4 | 104.8 |